# Computed proton affinities (isolated molecules, 298.15 K, ±3 kJ/mol)

## CC(=O)Oc1cccc(C(=O)OCN)c1

ion formed: atom, proton affinity (kJ/mol)
- CC(=O)Oc1cccc(C(=O)OC[NH3+])c1: N, 898
- CC(=[OH+])Oc1cccc(C(=O)OCN)c1: O, 831

## CC(=O)Oc1cccc(C(=O)OCO)c1

- CC(=O)Oc1cccc(C(=[OH+])OCO)c1: O, 850
- CC(=[OH+])Oc1cccc(C(=O)OCO)c1: O, 825
- CC(=O)Oc1cccc(C(=O)[OH+]CO)c1: O, 759

## CC(=O)Oc1cccc(C(=O)OCS)c1

- CC(=O)Oc1cccc(C(=[OH+])OCS)c1: O, 847
- CC(=[OH+])Oc1cccc(C(=O)OCS)c1: O, 829
- CC(=O)Oc1cccc(C(=O)OC[SH2+])c1: S, 792
- CC(=O)Oc1cccc(C(=O)[OH+]CS)c1: O, 771

## CC(=O)c1cccc(C(=O)OCBr)c1

- CC(=[OH+])c1cccc(C(=O)OCBr)c1: O, 844
- CC(=O)c1cccc(C(=[OH+])OCBr)c1: O, 821